Calculated dissociation curves (gas phase, molecules kept rigid in the shapes that they have in contact, zero with the same shapes far apart, from a machine-learned potential, ±0.1 kcal/mol):

NCCC(F)F and CN(C)C (trimethylamine), H···N

distance (Å)	interaction energy (kcal/mol)
1.78	-2.4
1.98	-5.3
2.18	-5.9
2.38	-5.6
2.58	-4.9
2.88	-3.7
3.18	-2.8
3.68	-1.7
4.18	-1.0
5.18	-0.5
6.18	-0.2
8.18	-0.1

OC=O and CS(C)(=O)=O (dimethyl sulfone), H···O

distance (Å)	interaction energy (kcal/mol)
1.34	-4.4
1.54	-12.1
1.74	-13.7
1.94	-12.9
2.14	-11.2
2.44	-8.5
2.74	-6.4
3.24	-3.9
3.74	-2.5
4.74	-1.2
5.74	-0.6
7.74	-0.3

O=C=CB(O)O and C#N (hydrogen cyanide), H···N

distance (Å)	interaction energy (kcal/mol)
1.62	-2.5
1.82	-5.5
2.02	-6.1
2.22	-5.8
2.42	-5.1
2.72	-4.1
3.02	-3.2
3.52	-2.1
4.02	-1.5
5.02	-0.8
6.02	-0.5
8.02	-0.2

COCC=O and N (ammonia), O···N

distance (Å)	interaction energy (kcal/mol)
2.77	-2.2
2.97	-3.9
3.17	-4.3
3.37	-4.1
3.57	-3.6
3.87	-2.9
4.17	-2.2
4.67	-1.4
5.17	-0.9
6.17	-0.4
7.17	-0.2
9.17	-0.1

C=C(C)CC and Nc1ccccc1 (aniline), C···C

distance (Å)	interaction energy (kcal/mol)
3.13	-2.8
3.33	-4.7
3.53	-5.1
3.73	-4.9
3.93	-4.3
4.23	-3.4
4.53	-2.6
5.03	-1.6
5.53	-1.0
6.53	-0.4
7.53	-0.2
9.53	-0.1

N[C@@H](Br)CCS and CC(C)=O (acetone), Br···C

distance (Å)	interaction energy (kcal/mol)
3.09	-5.0
3.29	-7.7
3.49	-8.4
3.69	-8.0
3.89	-7.2
4.19	-5.7
4.49	-4.4
4.99	-2.8
5.49	-1.8
6.49	-0.9
7.49	-0.5
9.49	-0.2